## Computed geometry (isolated molecules, Å, at the energy minimum)

21
C6H11BrN2Si
Br -0.1737 4.9554 -0.7778
C 1.8942 -1.1991 -0.3689
Si 0.0974 -0.8403 -0.0368
H 2.5265 -0.8273 0.4378
H 0.1665 -1.1987 2.4230
H -0.8308 -2.5580 -1.5525
N -0.7239 2.9718 1.0891
H -2.0160 -1.2852 -1.2435
H 0.5228 1.9601 -1.7967
H -0.9336 1.2062 2.0518
H -0.3243 -2.6592 1.5769
C -0.9598 -1.4818 -1.4293
H -0.6928 -1.0027 -2.3723
H 2.0629 -2.2729 -0.4657
H -1.4862 -1.3615 1.8083
C -0.1357 1.0109 0.0944
C -0.4371 -1.5744 1.5948
H 2.2215 -0.7248 -1.2950
C 0.1195 2.0379 -0.8033
N -0.6341 1.6353 1.1953
C -0.2632 3.2085 -0.1295
SMILES: C[Si](C)(C)c1cc(Br)n[nH]1